# Calculated enthalpies of isomers (gas phase, 298.15 K)

## C7H12O3 (±0.009 eV)

isomer: relative enthalpy (eV)
CC(=O)O[C@H]1C[C@H]1CCO: 0.167
CC(=O)O[C@H]1C[C@@H]1CCO: 0.000

## C13H14ClN3O2S (±0.04 eV)

CN(C)c1cccc(Cl)c1NS(=O)(=O)c1ccccn1: 0.702
C=Cc1ccc(OC(=O)c2csnc2[C@](C)(Cl)NC)[nH]1: 0.580
CS(=O)(=O)C[C@H](c1cncnc1)c1cc(N)cc(Cl)c1: 0.000

## C11H17FN6O3S2 (±0.014 eV)

CS[C@H]1[C@H](NN)[C@H](F)[C@]2(Oc3cc(S)[nH]n3)CNC[C@@]12[N+](=O)[O-]: 0.750
CS[C@H]1[C@H](NN)[C@H](F)[C@@]2(Oc3cc(S)[nH]n3)CNC[C@]12[N+](=O)[O-]: 0.680
CS[C@H]1[C@H](NN)[C@@H](F)[C@]2(Oc3cc(S)[nH]n3)CNC[C@]12[N+](=O)[O-]: 0.200
CS[C@H]1[C@H](NN)[C@H](F)[C@@]2(Oc3cc(S)[nH]n3)CNC[C@@]12[N+](=O)[O-]: 0.000